## Computed conformers (isolated molecules, atoms numbered as in the SMILES, hydrogens last, machine-learned potential, ±0.1 kcal/mol)

### CCO[C@](O)(Cl)[C@@](N)(c1nccnc1C(=O)O)S(=O)(=O)CCBr

conformer	shape	energy above the lowest (kcal/mol)
1	C1-C2-O3-C4 -103°; C2-O3-C4-O5 48°; O3-C4-O5-H29 169°; O3-C4-C7-N8 53°; C4-C7-N8-H30 65°; hydrogen bond O5-H···N10 1.79 Å; hydrogen bond O17-H···O20 1.87 Å	0.00
2	C1-C2-O3-C4 174°; C2-O3-C4-O5 44°; O3-C4-O5-H29 159°; O3-C4-C7-N8 49°; C4-C7-N8-H30 79°; hydrogen bond O5-H···N10 1.81 Å; hydrogen bond N8-H···O16 2.19 Å	1.72
3	C1-C2-O3-C4 171°; C2-O3-C4-O5 44°; O3-C4-O5-H29 173°; O3-C4-C7-N8 46°; C4-C7-N8-H30 48°; hydrogen bond O5-H···N10 1.79 Å	4.36
4	C1-C2-O3-C4 71°; C2-O3-C4-O5 29°; O3-C4-O5-H29 171°; O3-C4-C7-N8 47°; C4-C7-N8-H30 47°; hydrogen bond O5-H···N10 1.77 Å; hydrogen bond N8-H···O16 1.88 Å	6.93
5	C1-C2-O3-C4 -170°; C2-O3-C4-O5 54°; O3-C4-O5-H29 59°; O3-C4-C7-N8 50°; C4-C7-N8-H30 -67°; hydrogen bond O5-H···O19 1.76 Å	7.39

### CP(C)COC(=O)/C=C/N

conformer	shape	energy above the lowest (kcal/mol)
1	C1-P2-C4-O5 -51°; P2-C4-O5-C6 -101°; C4-O5-C6-O7 -2°; O5-C6-C8-C9 -180°; C8-C9-N10-H21 162°	0.00
2	C1-P2-C4-O5 51°; P2-C4-O5-C6 -179°; C4-O5-C6-O7 0°; O5-C6-C8-C9 180°; C8-C9-N10-H21 15°	0.67
3	C1-P2-C4-O5 -50°; P2-C4-O5-C6 -101°; C4-O5-C6-O7 -2°; O5-C6-C8-C9 0°; C8-C9-N10-H21 -15°	0.88
4	C1-P2-C4-O5 51°; P2-C4-O5-C6 -179°; C4-O5-C6-O7 0°; O5-C6-C8-C9 0°; C8-C9-N10-H21 161°	1.61
5	C1-P2-C4-O5 -74°; P2-C4-O5-C6 -178°; C4-O5-C6-O7 1°; O5-C6-C8-C9 179°; C8-C9-N10-H21 -162°	1.79